**Reaction enthalpies from bond strengths (computed, gas phase, 298.15 K, bond dissociation enthalpies in kcal/mol, from a machine-learned potential, ±0.5 kcal/mol)**

COC(=O)CC(C)S + ClCl (chlorine) → COC(=O)CC(S)Cl + CCl (chloromethane): ΔH -17.4 kcal/mol
  broken: C-C in COC(=O)CC(C)S 85.5, Cl-Cl in ClCl (chlorine) 57.8
  formed: C-Cl in COC(=O)CC(S)Cl 77.1, C-Cl in CCl (chloromethane) 83.6

COC(=O)CC(C)[N+](=O)[O-] + [H][H] (hydrogen) → COC=O (methyl formate) + CC(C)[N+](=O)[O-]: ΔH -3.6 kcal/mol
  broken: C-C in COC(=O)CC(C)[N+](=O)[O-] 94.8, H-H in [H][H] (hydrogen) 104.1
  formed: C-H in COC=O (methyl formate) 99.4, C-H in CC(C)[N+](=O)[O-] 103.1